Computed tautomers (isolated molecules, 298.15 K, ±1.4 kJ/mol)

| tautomer A | tautomer B | ΔH (A to B) (kJ/mol) | ΔG (A to B) (kJ/mol) | B at equilibrium (%) |
| --- | --- | --- | --- | --- |
| CC(CCc1ccccc1)[N+](=O)[O-] | CC(CCc1ccccc1)=[N+]([O-])O | 47 | 44 | <1 |
| CC(CF)C(N)=O | CC(CF)C(=N)O | 53 | 52 | <1 |
| CC(CF)C(N)=O | CC(CF)=C(N)O | 95 | 92 | <1 |